# Electron affinities of radicals (computed, isolated molecules, 298.15 K, machine-learned potential, ±2 kJ/mol)

radical,anion,electron affinity (kJ/mol)
[CH2]C(=O)Oc1cc2cccc(S)c2[nH]1,[CH2-]C(=O)Oc1cc2cccc(S)c2[nH]1,262
CC(=O)Oc1cc2cccc([S])c2[nH]1,CC(=O)Oc1cc2cccc([S-])c2[nH]1,237
CC(=O)OC1=Cc2cccc(S)c2[N]1,CC(=O)Oc1cc2cccc(S)c2[n-]1,282
[CH2]C(=O)Oc1cccc2cc(Br)[nH]c12,[CH2-]C(=O)Oc1cccc2cc(Br)[nH]c12,250
CC(=O)Oc1cccc2c1[N]C(Br)=C2,CC(=O)Oc1cccc2cc(Br)[n-]c12,302